# Conformers (computed, isolated molecules, atoms numbered as in the SMILES, hydrogens last, ±0.1 kcal/mol)

## C#C[C@@]12[C@@H](CO)CCCN[C@@H]1N(C(=O)O)[C@@H](C(C)C)C[C@@H]2Br

| conformer | shape | energy above the lowest (kcal/mol) |
| --- | --- | --- |
| 1 | C3-C4-C5-O6 82°; C4-C5-O6-H27 -62°; C11-N12-C13-O14 154°; N12-C13-O15-H36 -180°; N12-C16-C17-C18 -48° | 0.00 |
| 2 | C3-C4-C5-O6 -55°; C4-C5-O6-H27 179°; C11-N12-C13-O14 154°; N12-C13-O15-H36 180°; N12-C16-C17-C18 -47° | 1.20 |
| 3 | C3-C4-C5-O6 -167°; C4-C5-O6-H27 67°; C11-N12-C13-O14 176°; N12-C13-O15-H36 178°; N12-C16-C17-C18 -151° | 2.91 |
| 4 | C3-C4-C5-O6 -166°; C4-C5-O6-H27 70°; C11-N12-C13-O14 153°; N12-C13-O15-H36 180°; N12-C16-C17-C18 -48° | 3.01 |
| 5 | C3-C4-C5-O6 -166°; C4-C5-O6-H27 -175°; C11-N12-C13-O14 -6°; N12-C13-O15-H36 180°; N12-C16-C17-C18 -148° | 4.62 |

## C#C[C@@]12[C@@H](C)C[C@]1(N)[C@H](F)[C@@H](C(C)=O)[C@@H]2O

| conformer | shape | energy above the lowest (kcal/mol) |
| --- | --- | --- |
| 1 | C6-C7-N8-H24 167°; C9-C11-C12-C13 -45°; C11-C15-O16-H32 66°; hydrogen bond O16-H···O14 2.25 Å | 0.00 |
| 2 | C6-C7-N8-H24 52°; C9-C11-C12-C13 -138°; C11-C15-O16-H32 172° | 0.06 |
| 3 | C6-C7-N8-H24 -60°; C9-C11-C12-C13 -48°; C11-C15-O16-H32 68°; hydrogen bond O16-H···O14 2.28 Å | 0.84 |
| 4 | C6-C7-N8-H24 49°; C9-C11-C12-C13 -142°; C11-C15-O16-H32 172° | 1.23 |